Enthalpies of homolysis, calculated (gas phase, 298.15 K, machine-learned potential, ±2 kJ/mol):

**NCCC#CCC(F)(F)F**

bond	radicals formed	enthalpy of homolysis (kJ/mol)
C-C	[CH2]N + [CH2]C#CCC(F)(F)F	304.0
C-N	[NH2] + [CH2]CC#CCC(F)(F)F	366.0
C-C	[CH2]C#CCCN + F[C](F)F	368.2
C-H	NC[CH]C#CCC(F)(F)F + [H]	375.4
C-H	NCCC#C[CH]C(F)(F)F + [H]	382.9
C-H	N[CH]CC#CCC(F)(F)F + [H]	386.8
N-H	[NH]CCC#CCC(F)(F)F + [H]	419.9
C-C	[C]#CCCN + [CH2]C(F)(F)F	524.8
C-C	[CH2]CN + [C]#CCC(F)(F)F	532.2
C-F	NCCC#CC[C](F)F + [F]	534.7

**C=C(C)C(C#N)CCO**

bond	radicals formed	enthalpy of homolysis (kJ/mol)
C-C	C=C(C)[CH]C#N + [CH2]CO	298.3
C-H	C=C(C)[C](C#N)CCO + [H]	336.3
C-H	[CH2]C(=C)C(C#N)CCO + [H]	370.3
C-C	[CH2]C(C#N)C(=C)C + [CH2]O	371.8
C-C	C=[C]C + N#C[CH]CCO	378.4
C-O	[CH2]CC(C#N)C(=C)C + [OH]	397.4
C-H	C=C(C)C(C#N)C[CH]O + [H]	398.0
C-C	C=[C]C(C#N)CCO + [CH3]	421.7
C-H	C=C(C)C(C#N)[CH]CO + [H]	424.6
O-H	C=C(C)C(C#N)CC[O] + [H]	442.4
C-C	C=C(C)[CH]CCO + [C]#N	445.0
C-H	[CH]=C(C)C(C#N)CCO + [H]	470.9

**CC(=O)C1CCC2CCCC2CS1**

bond	radicals formed	enthalpy of homolysis (kJ/mol)
C-C	C[C]=O + [CH]1CCC2CCCC2CS1	321.2
C-H	CC(=O)[C]1CCC2CCCC2CS1 + [H]	342.1
C-C	[CH3] + O=[C]C1CCC2CCCC2CS1	355.6
C-H	CC(=O)C1CCC2CCCC2[CH]S1 + [H]	388.9
C-H	CC(=O)C1CCC2CCC[C]2CS1 + [H]	392.7
C-H	CC(=O)C1CC[C]2CCCC2CS1 + [H]	396.9
C-H	CC(=O)C1C[CH]C2CCCC2CS1 + [H]	403.3
C-H	CC(=O)C1CCC2[CH]CCC2CS1 + [H]	403.4
C-H	CC(=O)C1[CH]CC2CCCC2CS1 + [H]	403.6
C-H	[CH2]C(=O)C1CCC2CCCC2CS1 + [H]	408.6
C-H	CC(=O)C1CCC2C[CH]CC2CS1 + [H]	410.4
C-H	CC(=O)C1CCC2CC[CH]C2CS1 + [H]	411.7

**CS(=O)(=O)C1CCCC1O**

bond	radicals formed	enthalpy of homolysis (kJ/mol)
C-S	[CH3] + O=[S](=O)C1CCCC1O	302.2
C-S	C[S](=O)=O + OC1[CH]CCC1	303.5
C-H	CS(=O)(=O)C1CCC[C]1O + [H]	385.2
C-O	CS(=O)(=O)C1[CH]CCC1 + [OH]	397.4
C-H	CS(=O)(=O)[C]1CCCC1O + [H]	405.6
C-H	CS(=O)(=O)C1C[CH]CC1O + [H]	406.8
C-H	CS(=O)(=O)C1[CH]CCC1O + [H]	407.7
C-H	CS(=O)(=O)C1CC[CH]C1O + [H]	411.9
C-H	[CH2]S(=O)(=O)C1CCCC1O + [H]	438.0
O-H	CS(=O)(=O)C1CCCC1[O] + [H]	448.8

**COC(=O)c1cccc(OCF)c1**

bond	radicals formed	enthalpy of homolysis (kJ/mol)
C-O	COC(=O)c1cccc([O])c1 + [CH2]F	311.9
C-O	[CH3] + [O]C(=O)c1cccc(OCF)c1	367.5
C-O	COC(=O)c1c[c]ccc1 + [O]CF	412.2
C-H	[CH2]OC(=O)c1cccc(OCF)c1 + [H]	415.3
C-H	COC(=O)c1cccc(O[CH]F)c1 + [H]	419.1
C-O	C[O] + O=[C]c1cccc(OCF)c1	421.2
C-C	CO[C]=O + FCOc1c[c]ccc1	450.1
C-H	COC(=O)c1c[c]cc(OCF)c1 + [H]	473.5
C-H	COC(=O)c1cc[c]c(OCF)c1 + [H]	475.7
C-H	COC(=O)c1[c]c(OCF)ccc1 + [H]	478.6
C-H	COC(=O)c1[c]ccc(OCF)c1 + [H]	479.7
C-F	[CH2]Oc1cccc(C(=O)OC)c1 + [F]	482.6

**N#CC=Cc1ccccc1**

bond	radicals formed	enthalpy of homolysis (kJ/mol)
C-H	N#CC=[C]c1ccccc1 + [H]	444.8
C-H	N#C[C]=Cc1ccccc1 + [H]	445.2
C-H	N#CC=Cc1[c]cccc1 + [H]	469.1
C-H	N#CC=Cc1c[c]ccc1 + [H]	472.7
C-H	N#CC=Cc1cc[c]cc1 + [H]	473.5
C-C	[CH]=CC#N + [c]1ccccc1	501.0
C-C	[C]#N + [CH]=Cc1ccccc1	555.5

**C1NSC2COC12**

bond	radicals formed	enthalpy of homolysis (kJ/mol)
N-H	C1[N]SC2COC12 + [H]	350.0
C-H	[CH]1OC2CNSC12 + [H]	396.3
C-H	[CH]1NSC2COC12 + [H]	409.2
C-H	C1NSC2CO[C]12 + [H]	415.2
C-H	C1OC2CNS[C]12 + [H]	428.8

**CCc1nccc(Br)n1**

bond	radicals formed	enthalpy of homolysis (kJ/mol)
C-Br	CCc1n[c]ccn1 + [Br]	320.5
C-C	[CH3] + [CH2]c1nccc(Br)n1	336.3
C-H	C[CH]c1nccc(Br)n1 + [H]	368.4
C-H	[CH2]Cc1nccc(Br)n1 + [H]	428.0
C-C	[CH2]C + Brc1ccn[c]n1	429.8
C-H	CCc1n[c]cc(Br)n1 + [H]	447.2
C-H	CCc1nc[c]c(Br)n1 + [H]	484.3